**Enthalpies of isomers (computed, gas phase, 298.15 K)**

C7H10O3S (±0.2 kcal/mol)

isomer                         ΔH relative to the lowest isomer listed (kcal/mol)
C=C[C@@H](S)OC(=O)C[C@@H]1CO1  0.5
C=C[C@@H](S)OC(=O)C[C@H]1CO1   0.0

C14H14N6 (±0.9 kcal/mol)

isomer                                  ΔH relative to the lowest isomer listed (kcal/mol)
NNc1nnncc1CCc1cncc2ccccc12              14.1
c1cc2c3c(ccc2nn1)CC[C@@H]3CNc1cn[nH]n1  0.0

C17H24N2OS2 (±0.3 kcal/mol)

isomer                                          ΔH relative to the lowest isomer listed (kcal/mol)
O/N=C\c1ccccc1NC[C@@H]1C[C@@H]2CSCCC[C@@H]2CS1  6.3
O/N=C/c1ccccc1NC[C@@H]1C[C@H]2CSCCC[C@H]2CS1    3.4
O/N=C/c1ccccc1NC[C@@H]1C[C@@H]2CSCCC[C@H]2CS1   0.1
O/N=C/c1ccccc1NC[C@@H]1C[C@@H]2CSCCC[C@@H]2CS1  0.0